Electron affinities of radicals, calculated (isolated molecules, 298.15 K, ±2 kJ/mol):

radical,anion,electron affinity (kJ/mol)
C=CC[N]C=CC(F)F,C=CC[N-]C=CC(F)F,209.3
CN(C)c1cccc(C(=O)O[CH]S(C)(=O)=O)c1,CN(C)c1cccc(C(=O)O[CH-]S(C)(=O)=O)c1,213.4
[CH2]S(=O)(=O)COC(=O)c1cccc(N(C)C)c1,[CH2-]S(=O)(=O)COC(=O)c1cccc(N(C)C)c1,243.0
CC(=O)N[CH]S(=O)(=O)NC[N+](=O)[O-],CC(=O)N[CH-]S(=O)(=O)NC[N+](=O)[O-],246.3
CCC1[CH]C(=O)N(C(=O)O)C1,CCC1[CH-]C(=O)N(C(=O)O)C1,250.4
C=C[C](OC#N)S(C)(=O)=O,C=C[C-](OC#N)S(C)(=O)=O,261.2
[CH2]C(=O)NCS(=O)(=O)NC[N+](=O)[O-],[CH2-]C(=O)NCS(=O)(=O)NC[N+](=O)[O-],263.4
[CH2]S(=O)(=O)C(C=C)OC#N,C=CC(OC#N)S([CH2-])(=O)=O,289.5
CCC1CC(=O)N(C([O])=O)C1,CCC1CC(=O)N(C(=O)[O-])C1,360.8
CC(=O)NCS(=O)(=O)[N]C[N+](=O)[O-],CC(=O)NCS(=O)(=O)[N-]C[N+](=O)[O-],418.1